A relaxed molecule: calculated positions (bohr); atoms in no particular order

19
C7H10OS
C 0.508 -2.018 -0.302
H -2.540 -1.931 2.563
H -2.602 4.730 3.777
H -0.191 4.755 1.454
H 5.722 -0.561 -0.665
H 1.432 1.202 -2.874
H -3.281 -3.757 -0.158
C -2.216 -2.145 0.542
O -5.481 3.519 0.170
C -3.417 2.573 0.477
C -1.587 3.582 2.415
C 0.191 0.081 -1.706
C -2.595 0.318 -1.074
C 5.436 -2.478 -1.348
H 7.154 -3.566 -1.075
H 4.951 -2.450 -3.345
H -3.915 0.093 -2.636
S 2.984 -4.013 0.435
H -0.556 2.066 3.352

Bonds of each atom but hydrogen, with their lengths:
C1: C8 2.855, C12 2.545, S18 3.264
C8: C1 2.855, H2 2.058, H7 2.055, C13 2.970
O9: C10 2.291
C10: O9 2.291, C11 2.850, C13 2.858
C11: H3 2.050, H4 2.061, C10 2.850, H19 2.059
C12: C1 2.545, H6 2.040, C13 2.867
C13: C8 2.970, C10 2.858, C12 2.867, H17 2.057
C14: H5 2.055, H15 2.052, H16 2.055, S18 3.398
S18: C1 3.264, C14 3.398

Double bonds: C1=C12, O9=C10

SMILES: CSC1=C[C@H](C(C)=O)C1

Atoms in the order of the SMILES: C14, S18, C1, C12, C13, C10, C11, O9, C8